## Calculated effects of one substituent (isolated molecules, 298.15 K, machine-learned potential, ±0.02 eV)

### Bond dissociation enthalpy

substituent,molecule,product,bond dissociation enthalpy (eV)
fluoro,CC(C)(C)C(N)C(=O)NCF,CC(C)(C)C(N)[C]=O + [NH]CF,4.165
H,CNC(=O)C(N)C(C)(C)C,C[NH] + CC(C)(C)C(N)[C]=O,4.196
methoxycarbonyl,COC(=O)CNC(=O)C(N)C(C)(C)C,COC(=O)C[NH] + CC(C)(C)C(N)[C]=O,4.202
cyclopropyl,CC(C)(C)C(N)C(=O)NCC1CC1,CC(C)(C)C(N)[C]=O + [NH]CC1CC1,4.202
aminomethyl,CC(C)(C)C(N)C(=O)NCCN,CC(C)(C)C(N)[C]=O + [NH]CCN,4.203
ethynyl,C#CCNC(=O)C(N)C(C)(C)C,C#CC[NH] + CC(C)(C)C(N)[C]=O,4.204
methyl,CCNC(=O)C(N)C(C)(C)C,CC[NH] + CC(C)(C)C(N)[C]=O,4.208
carbamoyl,CC(C)(C)C(N)C(=O)NCC(N)=O,CC(C)(C)C(N)[C]=O + [NH]CC(N)=O,4.212
ethyl,CCCNC(=O)C(N)C(C)(C)C,CCC[NH] + CC(C)(C)C(N)[C]=O,4.212
chloro,CC(C)(C)C(N)C(=O)NCCl,CC(C)(C)C(N)[C]=O + [NH]CCl,4.213
amino,CC(C)(C)C(N)C(=O)NCN,CC(C)(C)C(N)[C]=O + [NH]CN,4.217
isopropenyl,C=C(C)CNC(=O)C(N)C(C)(C)C,C=C(C)C[NH] + CC(C)(C)C(N)[C]=O,4.217
vinyl,C=CCNC(=O)C(N)C(C)(C)C,C=CC[NH] + CC(C)(C)C(N)[C]=O,4.219
nitro,CC(C)(C)C(N)C(=O)NC[N+](=O)[O-],CC(C)(C)C(N)[C]=O + [NH]C[N+](=O)[O-],4.219
tert-butyl,CC(C)(C)CNC(=O)C(N)C(C)(C)C,CC(C)(C)C[NH] + CC(C)(C)C(N)[C]=O,4.220
acetyl,CC(=O)CNC(=O)C(N)C(C)(C)C,CC(=O)C[NH] + CC(C)(C)C(N)[C]=O,4.221
methylthio,CSCNC(=O)C(N)C(C)(C)C,CSC[NH] + CC(C)(C)C(N)[C]=O,4.221
carboxy,CC(C)(C)C(N)C(=O)NCC(=O)O,CC(C)(C)C(N)[C]=O + [NH]CC(=O)O,4.222
allyl,C=CCCNC(=O)C(N)C(C)(C)C,C=CCC[NH] + CC(C)(C)C(N)[C]=O,4.222
mercapto,CC(C)(C)C(N)C(=O)NCS,CC(C)(C)C(N)[C]=O + [NH]CS,4.224
methoxy,COCNC(=O)C(N)C(C)(C)C,COC[NH] + CC(C)(C)C(N)[C]=O,4.226
formyl,CC(C)(C)C(N)C(=O)NCC=O,CC(C)(C)C(N)[C]=O + [NH]CC=O,4.227
isopropyl,CC(C)CNC(=O)C(N)C(C)(C)C,CC(C)C[NH] + CC(C)(C)C(N)[C]=O,4.229
hydroxymethyl,CC(C)(C)C(N)C(=O)NCCO,CC(C)(C)C(N)[C]=O + [NH]CCO,4.236
cyano,CC(C)(C)C(N)C(=O)NCC#N,CC(C)(C)C(N)[C]=O + N#CC[NH],4.236
bromo,CC(C)(C)C(N)C(=O)NCBr,CC(C)(C)C(N)[C]=O + [NH]CBr,4.236
dimethylamino,CN(C)CNC(=O)C(N)C(C)(C)C,CN(C)C[NH] + CC(C)(C)C(N)[C]=O,4.237
hydroxy,CC(C)(C)C(N)C(=O)NCO,CC(C)(C)C(N)[C]=O + [NH]CO,4.257
phenyl,CC(C)(C)C(N)C(=O)NCc1ccccc1,CC(C)(C)C(N)[C]=O + [NH]Cc1ccccc1,4.262
4-fluorophenyl,CC(C)(C)C(N)C(=O)NCc1ccc(F)cc1,CC(C)(C)C(N)[C]=O + [NH]Cc1ccc(F)cc1,4.263
trifluoromethyl,CC(C)(C)C(N)C(=O)NCC(F)(F)F,CC(C)(C)C(N)[C]=O + [NH]CC(F)(F)F,4.265
acetoxy,CC(=O)OCNC(=O)C(N)C(C)(C)C,CC(=O)OC[NH] + CC(C)(C)C(N)[C]=O,4.278
benzyl,CC(C)(C)C(N)C(=O)NCCc1ccccc1,CC(C)(C)C(N)[C]=O + [NH]CCc1ccccc1,4.285
methylsulfonyl,CC(C)(C)C(N)C(=O)NCS(C)(=O)=O,CC(C)(C)C(N)[C]=O + CS(=O)(=O)C[NH],4.292
acetamido,CC(=O)NCNC(=O)C(N)C(C)(C)C,CC(=O)NC[NH] + CC(C)(C)C(N)[C]=O,4.324

### Deprotonation enthalpy

substituent,molecule,product,deprotonation enthalpy (eV)
nitro,O=C(OC[N+](=O)[O-])c1cccc(Br)c1,O=C(O[CH-][N+](=O)[O-])c1cccc(Br)c1,15.068
formyl,O=CCOC(=O)c1cccc(Br)c1,O=C[CH-]OC(=O)c1cccc(Br)c1,15.169
acetyl,CC(=O)COC(=O)c1cccc(Br)c1,CC(=O)[CH-]OC(=O)c1cccc(Br)c1,15.315
carboxy,O=C(O)COC(=O)c1cccc(Br)c1,O=C(O)[CH-]OC(=O)c1cccc(Br)c1,15.435
methylsulfonyl,CS(=O)(=O)COC(=O)c1cccc(Br)c1,CS(=O)(=O)[CH-]OC(=O)c1cccc(Br)c1,15.471
cyano,N#CCOC(=O)c1cccc(Br)c1,N#C[CH-]OC(=O)c1cccc(Br)c1,15.505
methoxycarbonyl,COC(=O)COC(=O)c1cccc(Br)c1,COC(=O)[CH-]OC(=O)c1cccc(Br)c1,15.569
carbamoyl,NC(=O)COC(=O)c1cccc(Br)c1,NC(=O)[CH-]OC(=O)c1cccc(Br)c1,15.702

### Proton affinity

substituent,molecule,product,proton affinity (eV)
trifluoromethoxy,O=C(O)CNC(=O)NOC(F)(F)F,O=C(O)CNC(=[OH+])NOC(F)(F)F,8.746
difluoromethyl,O=C(O)CNC(=O)NC(F)F,O=C(O)CNC(=[OH+])NC(F)F,9.129
H,NC(=O)NCC(=O)O,NC(=[OH+])NCC(=O)O,9.383
methyl,CNC(=O)NCC(=O)O,CNC(=[OH+])NCC(=O)O,9.559
ethyl,CCNC(=O)NCC(=O)O,CCNC(=[OH+])NCC(=O)O,9.608
methoxymethyl,COCNC(=O)NCC(=O)O,COCNC(=[OH+])NCC(=O)O,9.610
2-oxopropyl,CC(=O)CNC(=O)NCC(=O)O,CC(=O)CNC(=[OH+])NCC(=O)O,9.636
2-hydroxyethyl,O=C(O)CNC(=O)NCCO,O=C(O)CNC(=[OH+])NCCO,9.735